Computed geometry and vibrations (isolated molecules, Å, at the energy minimum)

OCC[C@H]1[C@@H]2CS[C@H](NO)[C@H]2[C@H]1OC(F)(F)F, C9H14F3NO3S:

31
C9H14F3NO3S
H -3.106 -0.691 -0.371
C 2.047 0.998 0.088
F -0.765 2.181 -3.270
H -1.821 -1.320 -1.391
H 2.636 2.089 1.657
C 0.646 0.706 0.540
H 0.588 0.879 1.621
H -1.418 -0.416 1.501
S 2.930 -0.565 0.691
H 1.542 -2.556 0.783
F -1.854 3.031 -1.618
F 0.289 2.974 -1.564
H -1.327 -4.219 0.483
H -3.148 -3.133 -0.391
O 3.946 2.327 0.247
H -1.335 1.827 0.428
N 2.573 2.211 0.650
C -2.156 -1.231 -0.358
H 1.199 -1.485 2.165
C -2.400 -2.611 0.212
H -2.782 -2.531 1.235
C 1.395 -1.527 1.094
O -1.165 -3.318 0.200
H 2.149 1.046 -0.993
H 3.955 3.165 -0.222
C 0.377 -0.762 0.292
O -0.842 1.058 -1.432
C -1.137 -0.453 0.445
H 0.550 -0.961 -0.769
C -0.775 0.999 0.001
C -0.790 2.290 -1.954

Harmonic vibrations (cm^-1): 34, 41, 54, 57, 80, 104, 113, 136, 155, 162, 197, 237, 256, 282, 302, 309, 360, 386, 421, 435, 456, 470, 492, 554, 579, 617, 632, 666, 673, 714, 769, 833, 848, 889, 895, 911, 943, 961, 975, 1019, 1045, 1063, 1093, 1100, 1128, 1140, 1159, 1163, 1183, 1190, 1198, 1210, 1228, 1229, 1238, 1251, 1265, 1276, 1296, 1310, 1316, 1323, 1342, 1382, 1398, 1407, 1416, 1452, 1457, 1483, 1499, 1504, 1529, 3002, 3010, 3040, 3041, 3053, 3055, 3069, 3102, 3114, 3125, 3147, 3468, 3833, 3857
Zero-point energy: 151.8 kcal/mol
Entropy at 298.15 K (vibrations below 60 cm^-1 counted as 60): 560.5 J/(mol K)
Rotational constants (GHz): 0.412, 0.384, 0.218

OCC[C@H]1C[C@@H](Br)CC[C@H](NO)C1, C9H18BrNO2:

31
C9H18BrNO2
H -1.685 -2.431 1.220
H 0.792 -0.118 3.915
H 0.458 1.782 1.192
O 0.750 0.717 3.445
H -0.958 -0.046 1.586
C -0.669 -0.418 -0.518
H 2.917 1.241 0.407
H 0.037 -1.029 -1.087
C -0.844 0.909 -1.272
C 0.941 0.800 1.109
H -0.897 -4.168 -0.109
H 0.759 0.501 -2.627
C -0.130 -0.266 0.907
H 0.299 -1.220 1.225
O -0.933 -3.299 -0.509
H -1.177 1.708 -0.604
N 1.665 0.510 2.351
Br -0.005 2.741 -3.289
H 2.428 2.012 -1.782
C 1.572 1.823 -1.134
H -1.625 0.784 -2.022
C 0.427 1.323 -1.996
C -1.930 -2.534 0.160
C -1.997 -1.178 -0.507
H -2.755 -0.577 0.004
H 2.342 1.255 2.484
H -2.334 -1.317 -1.537
H 2.190 -0.132 -0.393
C 1.977 0.869 -0.010
H -2.904 -3.024 0.086
H 1.289 2.782 -0.696

Harmonic vibrations (cm^-1): 46, 53, 69, 118, 130, 143, 178, 189, 223, 242, 256, 278, 310, 323, 343, 380, 428, 441, 460, 505, 544, 550, 718, 809, 828, 848, 864, 903, 927, 931, 948, 1019, 1031, 1048, 1057, 1080, 1088, 1093, 1108, 1147, 1158, 1178, 1191, 1202, 1221, 1250, 1261, 1289, 1295, 1305, 1316, 1332, 1342, 1360, 1366, 1386, 1392, 1403, 1406, 1408, 1425, 1456, 1479, 1486, 1492, 1497, 1503, 1506, 1533, 2980, 3013, 3024, 3026, 3028, 3033, 3039, 3041, 3051, 3074, 3076, 3079, 3082, 3089, 3103, 3469, 3840, 3860
Zero-point energy: 171.6 kcal/mol
Entropy at 298.15 K (vibrations below 60 cm^-1 counted as 60): 506.5 J/(mol K)
Rotational constants (GHz): 0.663, 0.311, 0.232

OCC[C@H]1C[C@H](/C=N\O)S[C@@H]2c3cnccc3CC[C@H]2N1, C15H21N3O2S:

42
C15H21N3O2S
H 3.213 5.280 1.850
C 0.212 1.101 0.461
H -2.209 0.083 0.420
O 0.388 -4.175 -0.082
C -1.929 -0.979 -1.438
C 2.636 4.410 1.564
C -0.474 -1.447 -1.427
C -0.364 -2.867 -1.996
H -3.594 1.619 -1.805
N 0.177 -1.356 -0.106
H 0.084 -0.778 -2.084
H -2.226 -0.831 -2.479
H -0.832 -4.912 -1.511
H 2.456 -1.409 1.101
C 1.995 -0.434 1.252
C 2.445 2.038 1.225
H 1.467 -0.464 2.210
C -0.678 -3.968 -0.991
C 3.205 3.148 1.591
S -0.928 1.598 -0.874
H 3.690 0.576 2.145
H -0.430 0.881 1.323
H -5.377 -0.522 0.827
N -4.643 0.565 -0.492
C 0.998 -0.173 0.130
H -2.587 -1.751 -1.028
H 0.684 -3.287 0.162
N 1.368 4.635 1.206
C -2.189 0.307 -0.646
H 1.561 0.005 -0.791
C 3.050 0.661 1.266
H -1.037 -2.951 -2.853
H 0.651 -3.038 -2.360
O -4.478 -0.407 0.510
C 0.647 3.574 0.852
H -0.502 -1.465 0.639
H -0.378 3.772 0.566
C -3.523 0.882 -1.014
H 4.233 3.023 1.905
H -1.607 -3.741 -0.453
C 1.123 2.258 0.830
H 3.702 0.541 0.396

Harmonic vibrations (cm^-1): 29, 32, 48, 62, 87, 105, 110, 137, 162, 184, 196, 224, 233, 245, 263, 306, 325, 330, 363, 393, 410, 433, 439, 443, 473, 485, 492, 529, 566, 590, 608, 636, 646, 688, 733, 781, 786, 792, 804, 833, 853, 862, 873, 897, 908, 923, 943, 948, 962, 976, 999, 1017, 1028, 1057, 1075, 1081, 1104, 1111, 1123, 1126, 1134, 1162, 1176, 1191, 1203, 1209, 1222, 1228, 1236, 1257, 1263, 1268, 1279, 1283, 1301, 1319, 1324, 1334, 1352, 1361, 1372, 1379, 1382, 1384, 1391, 1396, 1431, 1444, 1471, 1479, 1482, 1483, 1495, 1500, 1525, 1526, 1606, 1639, 1702, 2977, 2992, 3020, 3027, 3027, 3033, 3038, 3062, 3073, 3082, 3084, 3086, 3090, 3097, 3171, 3175, 3180, 3189, 3491, 3687, 3844
Zero-point energy: 222.3 kcal/mol
Entropy at 298.15 K (vibrations below 60 cm^-1 counted as 60): 593.1 J/(mol K)
Rotational constants (GHz): 0.388, 0.202, 0.145

OCC[C@H]1C[C@@H](/C=N/O)S[C@H]2c3cnccc3CC[C@@H]2N1, C15H21N3O2S:

42
C15H21N3O2S
H -3.555 -1.819 -5.181
N -1.355 0.490 0.672
C 0.739 0.696 1.993
C 4.812 2.027 -0.447
C 2.010 1.536 2.049
H 5.819 2.423 -0.480
H -2.329 -2.259 -1.101
C 2.800 1.515 0.764
O -2.602 -1.747 -5.092
H 0.981 -0.367 2.081
C 2.281 1.008 -0.432
H -2.220 0.667 2.420
N -2.440 -1.518 -3.723
C -2.711 -1.456 1.344
C 0.904 0.377 -0.452
H -1.461 -1.518 3.094
C 4.093 2.032 0.737
H 2.715 0.665 -2.505
H -2.747 -0.579 -1.329
H 1.029 -0.696 -0.275
C -1.934 -1.243 -1.024
H -0.679 -1.485 0.722
H 1.738 2.575 2.258
C 0.029 0.953 0.670
H 4.537 2.434 1.638
C -1.207 -1.385 -3.435
H -2.812 -2.534 1.196
H -0.444 -1.440 -4.208
H -3.177 -1.740 3.426
C -1.590 -0.948 0.437
H -0.022 2.035 0.519
C -2.469 -1.176 2.820
H 2.653 1.218 2.871
C 3.094 1.050 -1.568
H -3.658 -0.996 1.049
N 4.331 1.544 -1.596
H -1.858 1.010 -0.037
H 0.081 0.948 2.825
O -2.641 0.188 3.150
C -0.790 -1.125 -2.021
H -0.010 -1.851 -1.773
S 0.067 0.492 -2.059

Harmonic vibrations (cm^-1): 37, 46, 62, 70, 78, 104, 122, 150, 159, 179, 208, 217, 236, 244, 267, 294, 322, 336, 362, 382, 406, 412, 431, 440, 459, 468, 491, 528, 537, 550, 615, 682, 692, 703, 717, 736, 790, 795, 807, 825, 848, 868, 882, 911, 937, 945, 954, 960, 961, 990, 999, 1025, 1028, 1057, 1071, 1078, 1091, 1110, 1119, 1132, 1144, 1160, 1183, 1194, 1203, 1216, 1221, 1229, 1241, 1254, 1266, 1274, 1280, 1288, 1295, 1307, 1319, 1333, 1348, 1367, 1374, 1383, 1390, 1398, 1402, 1420, 1440, 1444, 1469, 1472, 1481, 1490, 1505, 1517, 1522, 1523, 1603, 1639, 1696, 2964, 3011, 3016, 3020, 3022, 3024, 3028, 3034, 3037, 3073, 3081, 3083, 3086, 3099, 3126, 3170, 3181, 3188, 3517, 3628, 3841
Zero-point energy: 222.2 kcal/mol
Entropy at 298.15 K (vibrations below 60 cm^-1 counted as 60): 593.2 J/(mol K)
Rotational constants (GHz): 0.333, 0.218, 0.137

OCC[C@H]1C[C@H](CCO)C1NO, C8H17NO3:

29
C8H17NO3
C -0.782 -0.795 -0.529
C 0.057 3.138 1.418
H -1.078 -0.899 -1.571
C -1.248 0.523 0.139
H 0.327 -2.679 -1.990
H -1.014 3.144 1.188
H -0.194 3.298 3.346
H 0.993 -0.636 -3.314
C 0.770 2.173 0.496
H -0.970 -1.936 1.295
O 1.425 -0.894 -2.497
H -0.701 -4.185 0.137
H -1.572 1.261 -0.594
H 2.086 0.622 -1.474
H -2.005 0.432 0.916
C 0.681 -0.325 -0.379
H 1.391 -1.056 0.021
C -0.281 -3.256 -0.244
N 1.159 0.238 -1.633
O -0.238 -3.385 -1.655
O 0.275 2.707 2.757
C 0.205 0.771 0.607
H 0.666 2.535 -0.529
C -1.123 -2.071 0.219
H 0.443 4.149 1.273
H 0.734 -3.172 0.155
H -2.182 -2.291 0.070
H 1.834 2.178 0.747
H 0.339 0.409 1.625

Harmonic vibrations (cm^-1): 44, 51, 87, 114, 140, 151, 163, 179, 211, 253, 278, 312, 338, 358, 396, 469, 495, 533, 546, 568, 699, 780, 826, 867, 892, 900, 933, 954, 960, 973, 1001, 1028, 1059, 1090, 1106, 1116, 1134, 1144, 1156, 1174, 1215, 1220, 1241, 1256, 1267, 1280, 1292, 1296, 1313, 1338, 1352, 1360, 1383, 1408, 1410, 1414, 1447, 1454, 1467, 1483, 1487, 1492, 1518, 1528, 3006, 3011, 3018, 3026, 3026, 3051, 3056, 3068, 3076, 3091, 3093, 3100, 3116, 3466, 3759, 3830, 3860
Zero-point energy: 161.6 kcal/mol
Entropy at 298.15 K (vibrations below 60 cm^-1 counted as 60): 479.7 J/(mol K)
Rotational constants (GHz): 1.615, 0.486, 0.409